## Conformers of CC[C@@H]1CN[C@H](O[C@@H]2CC[C@@H]3CCC[C@@H]3[C@H]2O)[C@@H]1S(N)(=O)=O (computed, isolated molecules, atoms numbered as in the SMILES, hydrogens last, ±0.004 eV)

| conformer | shape | ΔE (eV) |
| --- | --- | --- |
| 1 | C1-C2-C3-C4 -69°; N5-C6-O7-C8 108°; C6-O7-C8-C9 -83°; C15-C16-O17-H47 -169°; C6-C18-S19-N20 49°; O7 on C8 equatorial; C12 on C11 axial; C14 on C15 equatorial; O17 on C16 equatorial; hydrogen bond O17-H···O22 2.00 Å; hydrogen bond N20-H···O17 2.05 Å | 0.000 |
| 2 | C1-C2-C3-C4 -163°; N5-C6-O7-C8 110°; C6-O7-C8-C9 -81°; C15-C16-O17-H47 80°; C6-C18-S19-N20 -80°; O7 on C8 equatorial; C12 on C11 axial; C14 on C15 equatorial; O17 on C16 equatorial; hydrogen bond O17-H···O21 2.26 Å; hydrogen bond N20-H···O17 1.97 Å | 0.068 |
| 3 | C1-C2-C3-C4 -65°; N5-C6-O7-C8 108°; C6-O7-C8-C9 -81°; C15-C16-O17-H47 83°; C6-C18-S19-N20 -73°; hydrogen bond O17-H···O21 2.05 Å; hydrogen bond N20-H···O17 1.97 Å | 0.123 |
| 4 | C1-C2-C3-C4 -170°; N5-C6-O7-C8 61°; C6-O7-C8-C9 -99°; C15-C16-O17-H47 171°; C6-C18-S19-N20 64°; hydrogen bond N5-H···O21 2.26 Å; hydrogen bond N20-H···O7 2.05 Å | 0.261 |